# Computed conformers (isolated molecules, atoms numbered as in the SMILES, hydrogens last, ±0.4 kJ/mol)

## C[C@@]1(S(C)(=O)=O)CO[C@H](Cl)C1

conformer: shape | relative energy (kJ/mol)
- 1: C1-C2-S3-C4 -176° | 0.00
- 2: C1-C2-S3-C4 -60° | 5.31
- 3: C1-C2-S3-C4 65° | 5.36
- 4: C1-C2-S3-C4 177° | 8.55

## C[C@@]1(S(C)(=O)=O)CO[C@@H]2CCCCC[C@H]2C1

- 1: C1-C2-S3-C4 174°; C1 on C2 equatorial; S3 on C2 axial; C10 on C9 equatorial; C14 on C15 equatorial | 0.00
- 2: C1-C2-S3-C4 173°; C1 on C2 equatorial; S3 on C2 axial; C10 on C9 equatorial; C14 on C15 equatorial | 1.15
- 3: C1-C2-S3-C4 -50°; C1 on C2 equatorial; S3 on C2 axial; C10 on C9 equatorial; C14 on C15 equatorial | 9.37
- 4: C1-C2-S3-C4 70°; C1 on C2 equatorial; S3 on C2 axial; C10 on C9 equatorial; C14 on C15 equatorial | 9.48

## C[C@@]1(S(C)(=O)=O)CO[C@H]2CCCCC[C@@H]2C1

- 1: C1-C2-S3-C4 -60°; C1 on C2 axial; S3 on C2 equatorial; C10 on C9 equatorial; C14 on C15 equatorial | 0.00
- 2: C1-C2-S3-C4 59°; C1 on C2 axial; S3 on C2 equatorial; C10 on C9 equatorial; C14 on C15 equatorial | 0.44
- 3: C1-C2-S3-C4 -178°; C1 on C2 axial; S3 on C2 equatorial; C10 on C9 equatorial; C14 on C15 equatorial | 2.96
- 4: C1-C2-S3-C4 -58°; C1 on C2 axial; S3 on C2 equatorial; C10 on C9 equatorial; C14 on C15 equatorial | 3.41
- 5: C1-C2-S3-C4 172° | 8.34

## C[C@@]1(S(C)(=O)=O)CO[C@H]2CCCCC[C@H]2C1

- 1: C1-C2-S3-C4 -60°; C1 on C2 axial; S3 on C2 equatorial; C10 on C9 equatorial; C14 on C15 axial | 0.00
- 2: C1-C2-S3-C4 58°; C1 on C2 axial; S3 on C2 equatorial; C10 on C9 equatorial; C14 on C15 axial | 0.97
- 3: C1-C2-S3-C4 -179°; C1 on C2 axial; S3 on C2 equatorial; C10 on C9 equatorial; C14 on C15 axial | 3.84
- 4: C1-C2-S3-C4 -52° | 4.58
- 5: C1-C2-S3-C4 -172° | 9.14